**Reaction energies, calculated (isolated molecules, 298.15 K, from a machine-learned potential, ±3 kJ/mol)**

| reaction | ΔH (kJ/mol) | ΔG (kJ/mol) |
| --- | --- | --- |
| C#CC1CC(C)CS1 + methane (C) = acetylene (C#C) + CC1CSC(C)C1 | 20.1 | 20.5 |
| C#CC1CC(C)CS1 + chlorine (ClCl) = C#CC1SCC(C)C1Cl + hydrogen chloride (Cl) | -124.9 | -121.5 |
| CC(=O)NCC(=O)NCCl + chlorine (ClCl) = O=C(CCl)NCC(=O)NCCl + hydrogen chloride (Cl) | -109.1 | -103.7 |
| CC(=O)NCC(=O)NCCl + water (O) = acetic acid (CC(=O)O) + NCC(=O)NCCl | 25.3 | 16.8 |